**Isomers of C7H18N2Si (computed, gas phase, 298.15 K, machine-learned potential, ±0.02 eV)**

{"isomer": "C[Si](C)(CN)[C@H]1CCCN1", "relative_enthalpy_ev": 0.250}
{"isomer": "C[Si](C)(C)[C@H]1CCNCN1", "relative_enthalpy_ev": 0.000}
{"isomer": "C[Si](C)(C)C1NCCCN1", "relative_enthalpy_ev": 0.026}